Reaction enthalpies from bond strengths, calculated (isolated molecules, 298.15 K, bond dissociation enthalpies in kJ/mol, ±3 kJ/mol)

C=CC=CC=Cc1ccc([N+](=O)[O-])cc1 + [H][H] -> O=[NH+][O-] + C=CC=CC=Cc1ccccc1; broken N-C in C=CC=CC=Cc1ccc([N+](=O)[O-])cc1 310.6, H-H in [H][H] 435.4; formed N-H in O=[NH+][O-] 294.5, C-H in C=CC=CC=Cc1ccccc1 472.6; ΔH 746.0 - 767.1 = -21.1 kJ/mol